**Computed reaction enthalpies from bond strengths (isolated molecules, 298.15 K, bond dissociation enthalpies in kJ/mol, machine-learned potential, ±2 kJ/mol)**

O=C1OC(O)CC1O + ammonia (N) → NC1CC(O)C(=O)O1 + water (O); broken C-O in O=C1OC(O)CC1O 423.2, N-H in ammonia (N) 448.6; formed C-N in NC1CC(O)C(=O)O1 388.1, O-H in water (O) 496.4; ΔH 871.8 - 884.5 = -12.7 kJ/mol